Calculated electron affinities of radicals (isolated molecules, 298.15 K, machine-learned potential, ±0.03 eV)

radical,anion,electron affinity (eV)
CC(C1=N[N]N=C1)c1ccccc1,CC(c1ccccc1)c1cn[n-]n1,3.420
CC(c1ccccc1N)N(C(=O)C1=NC=C[N]1)C(F)F,CC(c1ccccc1N)N(C(=O)c1ncc[n-]1)C(F)F,3.622
CC(c1cccnc1)c1cnncc1C=N[O],CC(c1cccnc1)c1cnncc1C=N[O-],2.732
CC(C1=CC=N[N]1)c1ccc(S)c(F)c1C(F)(F)F,CC(c1ccn[n-]1)c1ccc(S)c(F)c1C(F)(F)F,3.292
CC(c1ccn[nH]1)c1ccc([S])c(F)c1C(F)(F)F,CC(c1ccn[nH]1)c1ccc([S-])c(F)c1C(F)(F)F,3.016